**Electron affinities of radicals (calculated, gas phase, 298.15 K, from a machine-learned potential, ±0.5 kcal/mol)**

radical: anion, electron affinity (kcal/mol)
- CCOC(=O)c1cccc([NH])c1: CCOC(=O)c1cccc([NH-])c1, 43.7
- O=C([CH]C(c1c[nH]nn1)c1cnsn1)c1cccc2conc12: O=C([CH-]C(c1c[nH]nn1)c1cnsn1)c1cccc2conc12, 63.0
- O=C(CC(C1=C[N]N=N1)c1cnsn1)c1cccc2conc12: O=C(CC(c1c[n-]nn1)c1cnsn1)c1cccc2conc12, 88.6
- CN(C)c1cnccc1C[NH]: CN(C)c1cnccc1C[NH-], 31.1
- CCC1=Nc2ccc(Cl)cc2[N]1: CCc1nc2ccc(Cl)cc2[n-]1, 77.5